Computed reaction enthalpies from bond strengths (isolated molecules, 298.15 K, bond dissociation enthalpies in kcal/mol, machine-learned potential, ±0.5 kcal/mol):

CN=Cc1ccc(N)cc1 + ClCl -> Nc1ccc(Cl)cc1 + CN=CCl
Broken: C-C in CN=Cc1ccc(N)cc1 107.5, Cl-Cl in ClCl 57.8
Formed: C-Cl in Nc1ccc(Cl)cc1 97.6, C-Cl in CN=CCl 86.6
ΔH = 165.3 - 184.2 = -18.9 kcal/mol